Geometry, calculated (gas phase, Å, at the energy minimum)

28
C9H16N2O
C -2.2179 -0.7170 -0.7288
C 1.4897 -0.8325 1.1972
H -1.8756 0.2380 1.2238
C -1.3645 -0.3759 0.4830
C -1.1536 -0.9637 -1.8159
H 0.0487 -0.8766 2.7962
H 1.0454 2.5082 -1.8580
C 0.3055 -1.4824 1.9225
H 0.6935 1.1000 1.5684
N -0.8999 -1.6190 1.1054
H 2.6624 1.9342 0.3962
H 2.3349 -0.7281 1.8806
C -0.2150 0.3816 -0.1697
H 0.5689 -2.4745 2.2879
H -1.0721 1.8299 -1.3357
N -0.4628 1.7534 -0.5337
C 1.8946 1.4091 -0.1685
H -0.7035 -2.2868 0.3693
C 0.8626 2.3741 -0.7916
C 1.0188 0.5153 0.7010
H -2.8571 0.1256 -0.9891
H -2.8496 -1.5846 -0.5498
H 1.8064 -1.4558 0.3586
H 2.3773 0.8121 -0.9411
H -1.0080 -2.0233 -2.0258
O 0.0819 -0.4472 -1.3109
H -1.4086 -0.4681 -2.7545
H 0.8975 3.3542 -0.3170

Structure: C1C[C@H]2CCN[C@@]23OCC[C@H]3N1

28
C9H16N2O
H 0.0934 0.2852 -3.2639
H -0.4611 -3.2035 -0.4179
O -0.5638 1.5579 0.4093
H 2.2132 0.7663 -2.3236
H 1.0518 -2.0132 0.7156
H -2.2613 -0.7501 -0.5490
H 1.8662 1.5003 0.2564
C 0.0256 0.6763 -2.2508
C 1.4000 1.1966 -1.7408
H 0.4364 2.6115 1.9053
H 1.4647 2.2815 -1.8123
C -0.2255 -0.3832 -1.1926
C 0.1721 0.3759 0.0568
H -0.7286 1.4609 -2.2198
H 1.4500 0.4897 2.4225
C -0.1282 -0.4692 1.2778
C -1.3994 -1.2990 -0.9301
N 1.5267 0.7386 -0.3150
C 0.3619 0.4487 2.3776
C -0.2475 1.7667 1.8141
C -0.8955 -2.3578 0.1140
N 0.1214 -1.8790 1.0932
H -0.0261 0.2123 3.3651
H 0.6187 -1.0736 -1.3086
H -1.7194 -1.8216 -1.8318
H -1.1787 2.0190 2.3172
H -1.2174 -0.4047 1.3524
H -1.7495 -2.7327 0.6791

Structure: C1C[C@H]2CCN[C@@]23OCC[C@@H]3N1